Conformers (computed, isolated molecules, atoms numbered as in the SMILES, hydrogens last, ±0.4 kJ/mol)

**COC(=O)c1cc(CCc2ccccc2)c2ncccc2n1**

conformer: shape, relative energy (kJ/mol)
1: C1-O2-C3-O4 0°; O2-C3-C5-C6 178°; C6-C7-C8-C9 -102°; C7-C8-C9-C10 55°; C8-C9-C10-C11 77°, 0.0
2: C1-O2-C3-O4 0°; O2-C3-C5-C6 -179°; C6-C7-C8-C9 -83°; C7-C8-C9-C10 -61°; C8-C9-C10-C11 -85°, 2.1
3: C1-O2-C3-O4 0°; O2-C3-C5-C6 179°; C6-C7-C8-C9 -101°; C7-C8-C9-C10 -178°; C8-C9-C10-C11 78°, 2.8
4: C1-O2-C3-O4 0°; O2-C3-C5-C6 179°; C6-C7-C8-C9 99°; C7-C8-C9-C10 -179°; C8-C9-C10-C11 94°, 2.9

**COC(=O)c1cc(CO)cc2cnnc(/C=N/c3cncnn3)c12**

1: C1-O2-C3-O4 4°; O2-C3-C5-C6 -133°; C6-C7-C8-O9 176°; C7-C8-O9-H31 179°; N14-C15-C16-N17 -146°, 0.0
2: C1-O2-C3-O4 4°; O2-C3-C5-C6 -134°; C6-C7-C8-O9 -171°; C7-C8-O9-H31 73°; N14-C15-C16-N17 -145°, 0.8
3: C1-O2-C3-O4 4°; O2-C3-C5-C6 -134°; C6-C7-C8-O9 164°; C7-C8-O9-H31 -72°; N14-C15-C16-N17 -146°, 0.9
4: C1-O2-C3-O4 5°; O2-C3-C5-C6 -133°; C6-C7-C8-O9 -169°; C7-C8-O9-H31 72°; N14-C15-C16-N17 -152°, 2.4
5: C1-O2-C3-O4 -4°; O2-C3-C5-C6 131°; C6-C7-C8-O9 -45°; C7-C8-O9-H31 171°; N14-C15-C16-N17 152°, 5.6